Computed electron affinities of radicals (gas phase, 298.15 K, machine-learned potential, ±0.02 eV)

| radical | anion | electron affinity (eV) |
| --- | --- | --- |
| NCOC(=O)[C](O)CN | NCOC(=O)[C-](O)CN | 1.459 |
| NCOC(=O)C([O])CN | NCOC(=O)C([O-])CN | 2.523 |
| NCOC(=O)[C](O)CO | NCOC(=O)[C-](O)CO | 1.556 |
| NCOC(=O)C([O])CO | NCOC(=O)C([O-])CO | 2.925 |
| NCOC(=O)C(O)C[O] | NCOC(=O)C(O)C[O-] | 2.725 |
| O=C(OCBr)[C](O)F | O=C(OCBr)[C-](O)F | 1.822 |
| [O]C(F)C(=O)OCBr | O=C(OCBr)C([O-])F | 3.680 |
| O=C(OCBr)[C](O)S | O=C(OCBr)[C-](O)S | 2.106 |
| O=C(OCBr)C(O)[S] | O=C(OCBr)C(O)[S-] | 3.030 |
| [O]CCOC(=O)C(O)O | O=C(OCC[O-])C(O)O | 2.366 |
| O=C(OCCO)[C](O)O | O=C(OCCO)[C-](O)O | 1.454 |
| [O]C(O)C(=O)OCCO | O=C(OCCO)C([O-])O | 3.336 |
| O=C(OCCl)[C](O)O | O=C(OCCl)[C-](O)O | 1.454 |
| [O]C(O)C(=O)OCCl | O=C(OCCl)C([O-])O | 3.181 |
| O=C(OCCl)[C](O)S | O=C(OCCl)[C-](O)S | 2.021 |
| O=C(OCCl)C(O)[S] | O=C(OCCl)C(O)[S-] | 3.003 |
| O=C(OCF)[C](O)O | O=C(OCF)[C-](O)O | 1.324 |
| [O]C(O)C(=O)OCF | O=C(OCF)C([O-])O | 3.046 |